Computed proton affinities (gas phase, 298.15 K, ±0.5 kcal/mol):

C1CCC2COCCNC2SC1:

ion formed	atom	proton affinity (kcal/mol)
C1CCC2COCC[NH2+]C2SC1	N	227.6
C1CCC2COCCNC2[SH+]C1	S	206.1
C1CCC2C[OH+]CCNC2SC1	O	201.6

COCC=CC1CC1C(F)F:

ion formed	atom	proton affinity (kcal/mol)
C[OH+]CC=CC1CC1C(F)F	O	205.4

ON=CF:

ion formed	atom	proton affinity (kcal/mol)
O[NH+]=CF	N	184.9
[OH2+]N=CF	O	163.8

CC(=O)Nc1cscc1N(C)C:

ion formed	atom	proton affinity (kcal/mol)
CC(=O)Nc1cscc1[NH+](C)C	N	234.0

CCOCCl:

ion formed	atom	proton affinity (kcal/mol)
CC[OH+]CCl	O	183.0

CC(C)C1CN(Cc2ccccc2)CCO1:

ion formed	atom	proton affinity (kcal/mol)
CC(C)C1C[NH+](Cc2ccccc2)CCO1	N	231.6
CC(C)C1CN(Cc2ccccc2)CC[OH+]1	O	203.3